Enthalpies of isomers, computed (isolated molecules, 298.15 K):

**C4H4N4O3 (±0.5 kcal/mol)**

isomer,enthalpy above the lowest of these (kcal/mol)
Nc1nc(=O)[nH]cc1[N+](=O)[O-],0.0
C=C(OC(N)=O)c1nnno1,1.7
CC(=O)c1nnc([N+](=O)[O-])[nH]1,33.9
O=[N+]([O-])c1ccnnc1NO,80.7
O=[N+]([O-])c1cnncc1NO,82.6

**C13H15ClO (±0.7 kcal/mol)**

isomer,enthalpy above the lowest of these (kcal/mol)
CC[C@H]1CC[C@H](c2ccc(Cl)cc2)C1=O,0.0
O/C(=C\C1CCC1)Cc1ccc(Cl)cc1,31.8

**C5H9NO4 (±0.5 kcal/mol)**

isomer,enthalpy above the lowest of these (kcal/mol)
CC(=O)N[C@H](O)[C@H](O)C=O,0.0
CC(=O)OCC(=O)[C@H](N)O,1.4
CO[C@H](O)C(=O)CC(N)=O,3.9
COC(=O)[C@H](O)C(=O)CN,11.3
CC[C@H](O)C(=O)C[N+](=O)[O-],72.5

**C9H17NO (±0.2 kcal/mol)**

isomer,enthalpy above the lowest of these (kcal/mol)
C=CCCN(C)/C=C/CCO,0.0
C=CCCN(C)/C=C\CCO,4.2